**Conformers of OC[C@H]1CCC[C@H]1[C@@H](Nc1cccnc1)Oc1cnsc1, calculated (gas phase, atoms numbered as in the SMILES, hydrogens last, from a machine-learned potential, ±0.1 kcal/mol)**

conformer,shape,ΔE (kcal/mol)
1,H22-O1-C2-C3 -65°; O1-C2-C3-C4 -177°; C6-C7-C8-N9 -173°; C7-C8-N9-C10 -152°; C8-N9-C10-C11 156°; hydrogen bond N9-H···O1 2.03 Å,0.00
2,H22-O1-C2-C3 -178°; O1-C2-C3-C4 173°; C6-C7-C8-N9 -179°; C7-C8-N9-C10 -157°; C8-N9-C10-C11 -29°,1.79
3,H22-O1-C2-C3 -31°; O1-C2-C3-C4 179°; C6-C7-C8-N9 52°; C7-C8-N9-C10 -99°; C8-N9-C10-C11 -4°; hydrogen bond N9-H···O1 1.95 Å,1.79
4,H22-O1-C2-C3 175°; O1-C2-C3-C4 61°; C6-C7-C8-N9 180°; C7-C8-N9-C10 -155°; C8-N9-C10-C11 -22°,2.08
5,H22-O1-C2-C3 -173°; O1-C2-C3-C4 -176°; C6-C7-C8-N9 -68°; C7-C8-N9-C10 -73°; C8-N9-C10-C11 167°,2.30